Reaction enthalpies from bond strengths, computed (gas phase, 298.15 K, bond dissociation enthalpies in kcal/mol, from a machine-learned potential, ±0.6 kcal/mol):

CCCC=CC(=O)CS(C)(=O)=O + hydrogen fluoride (F) → CCCC=CF + CS(=O)(=O)CC=O
Broken: C-C in CCCC=CC(=O)CS(C)(=O)=O 101.2, F-H in hydrogen fluoride (F) 136.3
Formed: C-F in CCCC=CF 124.2, C-H in CS(=O)(=O)CC=O 91.0
ΔH = 237.5 - 215.2 = 22.3 kcal/mol

CCCC=CC(=O)C[N+](=O)[O-] + ammonia (N) → NCC=CC(=O)C[N+](=O)[O-] + ethane (CC)
Broken: C-C in CCCC=CC(=O)C[N+](=O)[O-] 71.5, N-H in ammonia (N) 107.2
Formed: C-N in NCC=CC(=O)C[N+](=O)[O-] 67.6, C-H in ethane (CC) 101.0
ΔH = 178.7 - 168.6 = 10.1 kcal/mol